**Electron affinities of radicals (calculated, isolated molecules, 298.15 K, ±0.02 eV)**

radical,anion,electron affinity (eV)
[C]#CCCc1cccc(NC(C)=O)c1,[C-]#CCCc1cccc(NC(C)=O)c1,3.338
C#CCCc1cccc([N]C(C)=O)c1,C#CCCc1cccc([N-]C(C)=O)c1,2.759
C#CCCc1cccc(NC([CH2])=O)c1,C#CCCc1cccc(NC([CH2-])=O)c1,2.011
CN(C)[CH]C(=O)CC=O,CN(C)[CH-]C(=O)CC=O,1.561
CN(C)CC(=O)[CH]C=O,CN(C)CC(=O)[CH-]C=O,2.832
[CH2]C(=O)Nc1nc2ccccc2[nH]1,[CH2-]C(=O)Nc1nc2ccccc2[nH]1,2.519
CC(=O)[N]c1nc2ccccc2[nH]1,CC(=O)[N-]c1nc2ccccc2[nH]1,3.169
CC(=O)NC1=Nc2ccccc2[N]1,CC(=O)Nc1nc2ccccc2[n-]1,3.223
CC(C)CC([O])CN[N+](=O)[O-],CC(C)CC([O-])CN[N+](=O)[O-],3.135
CSN1CCC(C[O])CC1,CSN1CCC(C[O-])CC1,2.031
C1=c2cnncc2=N[N]1,c1nncc2n[n-]cc12,3.720
[CH2]S(=O)(=O)C1C=CC2=CC=CC21,[CH2-]S(=O)(=O)C1C=CC2=CC=CC21,2.438
CS(=O)(=O)[C]1C=CC2=CC=CC12,CS(=O)(=O)[C-]1C=CC2=CC=CC21,1.935
N[N]c1nncnc1S,N[N-]c1nncnc1S,2.169
NNc1nncnc1[S],NNc1nncnc1[S-],3.431